# Enthalpies of isomers, calculated (isolated molecules, 298.15 K)

## C12H14N6 (±1.2 kJ/mol)

isomer: relative enthalpy (kJ/mol)
C[C@@H](c1cncnn1)[C@@H]1Cc2cnc(N)nc2C1: 0.0
C[C@@H](c1cncnn1)[C@H]1Cc2cnc(N)nc2C1: 1.7

## C11H12F3N (±1 kJ/mol)

FC(F)(F)C/N=C/CCc1ccccc1: 0.0
FC(F)(F)C/N=C\CCc1ccccc1: 7.5

## C6H6O (±0.7 kJ/mol)

C#C[C@@H]1C[C@H]1C=O: 0.0
C#C[C@@H]1C[C@@H]1C=O: 4.7

## C15H22N2 (±3 kJ/mol)

C[C@@H](c1ccncc1)[C@H]1CC[C@@H]2CCN[C@H]2C1: 0.0
c1ccc(CC[C@@H]2CNC[C@@H]3CCC[C@@H]23)nc1: 3.5
C=C[C@@]1(C)c2ncncc2CC[C@@H]1CC(C)C: 19.7

## C10H17NO (±0.9 kJ/mol)

C=C[C@@H](CO)N/C=C\C1CCC1: 0.0
C=C[C@@H](CO)N/C=C/C1CCC1: 0.3

## C5H9NO2S (±0.8 kJ/mol)

C/C(=C/[S@@](C)=O)C(N)=O: 0.0
C/C(=C\[S@@](C)=O)C(N)=O: 4.9